**Computed isomers of C15H25F2N3O3 (gas phase, 298.15 K, ±0.3 kcal/mol)**

isomer,ΔH relative to the lowest isomer listed (kcal/mol)
C=C[C@@H]1[C@@H](/C=N/O)CCN(C(=O)O)C[C@]1(NC(F)F)C(C)(C)C,0.0
C=C[C@@H]1[C@@H](/C=N\O)CCN(C(=O)O)C[C@]1(NC(F)F)C(C)(C)C,0.9
C=C[C@@H]1[C@@H](/C=N/O)CCN(C(=O)O)C[C@@]1(NC(F)F)C(C)(C)C,1.3
C=C[C@@H]1[C@@H](/C=N\O)CCN(C(=O)O)C[C@@]1(NC(F)F)C(C)(C)C,1.8